Computed effects of one substituent (isolated molecules, 298.15 K, machine-learned potential, ±0.5 kcal/mol):

**Bond dissociation enthalpy**

substituent	molecule	product	bond dissociation enthalpy (kcal/mol)
cyclobutyl	C=CCC[SiH2]C1CCC1	C=CC[CH][SiH2]C1CCC1 + [H]	97.3
H	C=CCC[SiH3]	C=CC[CH][SiH3] + [H]	97.9
dimethylamino	C=CCC[SiH2]N(C)C	C=CC[CH][SiH2]N(C)C + [H]	97.4
4-(trifluoromethyl)phenyl	C=CCC[SiH2]c1ccc(C(F)(F)F)cc1	C=CC[CH][SiH2]c1ccc(C(F)(F)F)cc1 + [H]	97.8
methoxy	C=CCC[SiH2]OC	C=CC[CH][SiH2]OC + [H]	97.4
fluoromethyl	C=CCC[SiH2]CF	C=CC[CH][SiH2]CF + [H]	97.8
tert-butyl	C=CCC[SiH2]C(C)(C)C	C=CC[CH][SiH2]C(C)(C)C + [H]	96.7
carbamoyl	C=CCC[SiH2]C(N)=O	C=CC[CH][SiH2]C(N)=O + [H]	98.3

substituent	molecule	product	bond dissociation enthalpy (kcal/mol)
nitrooxy	O=[N+]([O-])Oc1cccc(CCl)c1	O=[N+]([O-])Oc1c[c]cc(CCl)c1 + [H]	113.5
2-oxopropyl	CC(=O)Cc1cccc(CCl)c1	CC(=O)Cc1c[c]cc(CCl)c1 + [H]	112.9
mercapto	Sc1cccc(CCl)c1	Sc1c[c]cc(CCl)c1 + [H]	112.8
dimethoxyphosphoryloxy	COP(=O)(OC)Oc1cccc(CCl)c1	COP(=O)(OC)Oc1c[c]cc(CCl)c1 + [H]	113.1
cyano	N#Cc1cccc(CCl)c1	N#Cc1c[c]cc(CCl)c1 + [H]	113.6
carboxymethyl	O=C(O)Cc1cccc(CCl)c1	O=C(O)Cc1c[c]cc(CCl)c1 + [H]	113.0
carboxy	O=C(O)c1cccc(CCl)c1	O=C(O)c1c[c]cc(CCl)c1 + [H]	113.3
4-fluorophenyl	Fc1ccc(-c2cccc(CCl)c2)cc1	Fc1ccc(-c2c[c]cc(CCl)c2)cc1 + [H]	112.9

**Deprotonation enthalpy**

substituent	molecule	product	deprotonation enthalpy (kcal/mol)
carbamoyl	CN(C)c1cccc(OCC(N)=O)c1	CN(C)c1cccc(O[CH-]C(N)=O)c1	369.3
methoxycarbonyl	COC(=O)COc1cccc(N(C)C)c1	COC(=O)[CH-]Oc1cccc(N(C)C)c1	365.3
acetyl	CC(=O)COc1cccc(N(C)C)c1	CC(=O)[CH-]Oc1cccc(N(C)C)c1	358.2
carboxy	CN(C)c1cccc(OCC(=O)O)c1	CN(C)c1cccc(O[CH-]C(=O)O)c1	360.2
nitro	CN(C)c1cccc(OC[N+](=O)[O-])c1	CN(C)c1cccc(O[CH-][N+](=O)[O-])c1	350.8
formyl	CN(C)c1cccc(OCC=O)c1	CN(C)c1cccc(O[CH-]C=O)c1	354.8
methylsulfonyl	CN(C)c1cccc(OCS(C)(=O)=O)c1	CN(C)c1cccc(O[CH-]S(C)(=O)=O)c1	360.6
cyano	CN(C)c1cccc(OCC#N)c1	CN(C)c1cccc(O[CH-]C#N)c1	364.4